Calculated bond strengths (isolated molecules, 298.15 K, machine-learned potential, ±0.5 kcal/mol)

N#CN1CCC(C2CC2)CC1:

| bond | radicals formed | bond dissociation enthalpy (kcal/mol) |
| --- | --- | --- |
| C-H | N#CN1[CH]CC(C2CC2)CC1 + [H] | 94.7 |
| C-H | N#CN1CC[C](C2CC2)CC1 + [H] | 96.6 |
| C-C | N#CN1CC[CH]CC1 + [CH]1CC1 | 98.8 |
| C-H | N#CN1C[CH]C(C2CC2)CC1 + [H] | 100.9 |
| C-H | N#CN1CCC([C]2CC2)CC1 + [H] | 106.8 |
| C-H | N#CN1CCC(C2[CH]C2)CC1 + [H] | 109.0 |
| C-N | [C]#N + C1CC(C2CC2)CC[N]1 | 111.5 |

FC(F)Nc1ccco1:

| bond | radicals formed | bond dissociation enthalpy (kcal/mol) |
| --- | --- | --- |
| C-N | F[CH]F + [NH]c1ccco1 | 71.7 |
| N-H | FC(F)[N]c1ccco1 + [H] | 80.2 |
| C-H | F[C](F)Nc1ccco1 + [H] | 101.5 |
| C-N | [NH]C(F)F + [c]1ccco1 | 112.0 |
| C-H | FC(F)Nc1c[c]co1 + [H] | 119.9 |
| C-H | FC(F)Nc1cc[c]o1 + [H] | 120.1 |
| C-F | [F] + F[CH]Nc1ccco1 | 120.6 |
| C-H | FC(F)Nc1[c]cco1 + [H] | 121.1 |